Effects of one substituent, computed (isolated molecules, 298.15 K, ±0.5 kcal/mol):

Bond dissociation enthalpy

substituent: molecule | product | bond dissociation enthalpy (kcal/mol)
formyl: O=CCNc1cccc([N+](=O)[O-])c1 | O=C[CH]Nc1cccc([N+](=O)[O-])c1 + [H] | 76.0
methylthio: CSCNc1cccc([N+](=O)[O-])c1 | CS[CH]Nc1cccc([N+](=O)[O-])c1 + [H] | 88.7
amino: NCNc1cccc([N+](=O)[O-])c1 | N[CH]Nc1cccc([N+](=O)[O-])c1 + [H] | 90.4
dimethylamino: CN(C)CNc1cccc([N+](=O)[O-])c1 | CN(C)[CH]Nc1cccc([N+](=O)[O-])c1 + [H] | 91.5
methoxy: COCNc1cccc([N+](=O)[O-])c1 | CO[CH]Nc1cccc([N+](=O)[O-])c1 + [H] | 93.7

Hydrogenation of the C=C bond with [H][H]

substituent: molecule | product | reaction enthalpy (kcal/mol)
trimethylsilyl: C[Si](C)(C)C1C=C1C=O | C[Si](C)(C)C1CC1C=O | -58.8
methoxycarbonyl: COC(=O)C1C=C1C=O | COC(=O)C1CC1C=O | -56.8
aminomethyl: NCC1C=C1C=O | NCC1CC1C=O | -56.2
4-(trifluoromethyl)phenyl: O=CC1=CC1c1ccc(C(F)(F)F)cc1 | O=CC1CC1c1ccc(C(F)(F)F)cc1 | -55.7
2-thienyl: O=CC1=CC1c1cccs1 | O=CC1CC1c1cccs1 | -55.2